Relaxed molecules: computed positions (nm); atoms in no particular order

atom	x (nm)	y (nm)	z (nm)
C1	0.2242	0.0798	-0.0453
C2	-0.0653	-0.0590	0.0327
H3	-0.1353	0.0799	-0.1147
H4	0.2185	0.1833	-0.0123
H5	0.2157	0.0111	0.0386
H6	-0.0454	-0.1804	-0.1118
F7	-0.2847	0.0067	0.0934
O8	-0.1124	-0.1662	-0.0431
C9	-0.0472	0.0667	-0.0520
F10	-0.1225	0.0641	0.2237
H11	0.3177	0.0626	-0.0979
O12	0.1019	-0.0961	-0.1982
H13	-0.0313	0.1565	0.0078
H14	0.0276	-0.0841	0.0850
S15	0.0937	0.0491	-0.1645
F16	-0.1881	-0.1411	0.2165
C17	-0.1672	-0.0331	0.1423

Bonds of each atom but hydrogen, with their lengths:
C1: H4 0.1088, H5 0.1088, H11 0.1087, S15 0.1794
C2: O8 0.1395, C9 0.1527, H14 0.1095, C17 0.1519
F7: C17 0.1333
O8: C2 0.1395, H6 0.0970
C9: C2 0.1527, H3 0.1089, H13 0.1091, S15 0.1812
F10: C17 0.1344
O12: S15 0.1493
S15: C1 0.1794, C9 0.1812, O12 0.1493
F16: C17 0.1327
C17: C2 0.1519, F7 0.1333, F10 0.1344, F16 0.1327

Double bond: O12=S15

SMILES: C[S@@](=O)C[C@H](O)C(F)(F)F

Atoms in the order of the SMILES: C1, S15, O12, C9, C2, O8, C17, F16, F10, F7

---

atom	x (nm)	y (nm)	z (nm)
F1	-0.0674	0.3345	-0.0070
C2	-0.0293	-0.2496	0.0210
H3	0.0438	-0.0746	0.2278
N4	0.0279	-0.0359	0.1366
F5	0.1396	0.3069	-0.0570
H6	-0.0443	-0.0203	-0.1773
H7	0.0612	-0.3035	0.0486
H8	-0.0576	-0.2801	-0.0793
C9	0.0185	0.2516	-0.0667
H10	-0.1090	-0.2792	0.0891
C11	-0.0078	-0.1023	0.0240
C12	0.0139	0.1143	-0.0086
F13	-0.0135	0.2478	-0.1967
C14	-0.0178	-0.0060	-0.0741
N15	0.0419	0.0963	0.1196

Bonds of each atom but hydrogen, with their lengths:
F1: C9 0.1335
C2: H7 0.1089, H8 0.1086, H10 0.1089, C11 0.1489
N4: H3 0.1003, C11 0.1355, N15 0.1340
F5: C9 0.1335
C9: F1 0.1335, F5 0.1335, C12 0.1492, F13 0.1339
C11: C2 0.1489, N4 0.1355, C14 0.1378
C12: C9 0.1492, C14 0.1406, N15 0.1325
F13: C9 0.1339
C14: H6 0.1075, C11 0.1378, C12 0.1406
N15: N4 0.1340, C12 0.1325

Aromatic bonds: N4:C11, N4:N15, C11:C14, C12:C14, C12:N15

SMILES: Cc1cc(C(F)(F)F)n[nH]1

Atoms in the order of the SMILES: C2, C11, C14, C12, C9, F13, F5, F1, N15, N4

---

atom	x (nm)	y (nm)	z (nm)
H1	0.1664	0.1360	-0.0704
H2	-0.0693	0.2764	-0.0434
H3	0.0091	-0.0420	-0.2169
C4	-0.0463	0.0468	-0.1864
H5	-0.0071	0.1322	-0.2433
O6	0.0019	-0.0599	0.2437
H7	0.1110	0.1154	0.0970
H8	-0.2126	0.1730	-0.0296
H9	0.1384	-0.2591	0.0832
C10	-0.0207	-0.1387	0.1555
O11	-0.1356	-0.2082	0.1476
O12	0.2835	-0.0838	-0.0220
N13	-0.0343	0.0663	-0.0430
H14	-0.1039	0.1910	0.1087
C15	0.1051	0.0740	-0.0037
C16	0.1673	-0.0639	0.0046
H17	-0.1510	0.0325	-0.2127
C18	-0.1085	0.1833	0.0002
H19	-0.1892	-0.1804	0.2230
H20	0.0201	-0.2133	-0.0392
C21	0.0759	-0.1775	0.0472

Bonds of each atom but hydrogen, with their lengths:
C4: H3 0.1090, H5 0.1099, N13 0.1452, H17 0.1089
O6: C10 0.1204
C10: O6 0.1204, O11 0.1345, C21 0.1502
O11: C10 0.1345, H19 0.0966
O12: C16 0.1209
N13: C4 0.1452, C15 0.1450, C18 0.1451
C15: H1 0.1098, H7 0.1090, N13 0.1450, C16 0.1515
C16: O12 0.1209, C15 0.1515, C21 0.1519
C18: H2 0.1100, H8 0.1088, N13 0.1451, H14 0.1089
C21: H9 0.1089, C10 0.1502, C16 0.1519, H20 0.1089

Double bonds: O6=C10, O12=C16

SMILES: CN(C)CC(=O)CC(=O)O

Atoms in the order of the SMILES: C18, N13, C4, C15, C16, O12, C21, C10, O6, O11

---

atom	x (nm)	y (nm)	z (nm)
H1	-0.3422	-0.0124	-0.3613
H2	0.0247	0.2189	0.0407
H3	0.1495	0.1067	0.2134
C4	-0.1445	0.1283	-0.1122
H5	-0.0286	0.1655	-0.2601
H6	-0.2006	0.1913	-0.0427
C7	0.2925	-0.2229	0.2468
H8	0.3915	-0.2628	0.2301
H9	0.2496	-0.2355	0.3452
C10	0.0882	-0.1020	0.1665
H11	0.0199	-0.1467	0.0943
H12	-0.2455	0.1453	-0.3664
C13	0.0206	0.1115	0.0527
O14	-0.0751	0.2175	-0.1938
C15	-0.2763	0.0572	-0.3118
H16	0.2711	-0.1488	0.0523
C17	-0.2355	0.0356	-0.1870
C18	0.2254	-0.1606	0.1500
O19	-0.0569	0.0448	-0.0386
C20	0.0886	0.0468	0.1472
H21	-0.2678	-0.0517	-0.1317
H22	0.0512	-0.1261	0.2663

Bonds of each atom but hydrogen, with their lengths:
C4: H6 0.1093, O14 0.1394, C17 0.1499, O19 0.1416
C7: H8 0.1080, H9 0.1081, C18 0.1332
C10: H11 0.1090, C18 0.1501, C20 0.1500, H22 0.1091
C13: H2 0.1081, O19 0.1371, C20 0.1332
O14: C4 0.1394, H5 0.0962
C15: H1 0.1079, H12 0.1081, C17 0.1331
C17: C4 0.1499, C15 0.1331, H21 0.1083
C18: C7 0.1332, C10 0.1501, H16 0.1085
O19: C4 0.1416, C13 0.1371
C20: H3 0.1081, C10 0.1500, C13 0.1332

Double bonds: C7=C18, C13=C20, C15=C17

SMILES: C=CC/C=C\O[C@@H](O)C=C

Atoms in the order of the SMILES: C7, C18, C10, C20, C13, O19, C4, O14, C17, C15

---

atom	x (nm)	y (nm)	z (nm)
H1	0.0971	-0.1371	-0.0073
H2	-0.1202	-0.0436	-0.2021
C3	0.0765	0.1490	-0.1541
C4	0.1296	0.2776	-0.1495
H5	0.0377	0.1104	-0.2473
O6	0.0311	-0.1559	0.2465
C7	-0.1030	-0.0947	0.0564
C8	0.1279	0.1295	0.0771
H9	-0.1164	-0.2959	-0.0284
C10	-0.0642	-0.1227	-0.1524
C11	-0.0770	-0.1458	0.1945
H12	-0.0122	-0.1824	-0.2268
H13	-0.2603	-0.1996	-0.0678
H14	0.1305	0.0735	0.1697
H15	0.1318	0.3385	-0.2389
N16	0.1798	0.3334	-0.0394
H17	-0.1656	-0.2156	0.3433
C18	0.0183	-0.0665	-0.0346
C19	0.0745	0.0721	-0.0384
C20	-0.1533	-0.1957	-0.0497
O21	-0.1911	-0.1826	0.2562
H22	0.2199	0.3046	0.1601
C23	0.1783	0.2586	0.0715
H24	-0.1699	-0.0087	0.0619

Bonds of each atom but hydrogen, with their lengths:
C3: C4 0.1392, H5 0.1081, C19 0.1389
C4: C3 0.1392, H15 0.1082, N16 0.1333
O6: C11 0.1204
C7: C11 0.1495, C18 0.1542, C20 0.1549, H24 0.1091
C8: H14 0.1082, C19 0.1396, C23 0.1387
C10: H2 0.1089, H12 0.1086, C18 0.1544, C20 0.1543
C11: O6 0.1204, C7 0.1495, O21 0.1348
N16: C4 0.1333, C23 0.1338
C18: H1 0.1093, C7 0.1542, C10 0.1544, C19 0.1496
C19: C3 0.1389, C8 0.1396, C18 0.1496
C20: C7 0.1549, H9 0.1089, C10 0.1543, H13 0.1086
O21: C11 0.1348, H17 0.0966
C23: C8 0.1387, N16 0.1338, H22 0.1082

Double bond: O6=C11
Aromatic bonds: C3:C4, C3:C19, C4:N16, C8:C19, C8:C23, N16:C23

SMILES: O=C(O)[C@@H]1CC[C@H]1c1ccncc1

Atoms in the order of the SMILES: O6, C11, O21, C7, C20, C10, C18, C19, C3, C4, N16, C23, C8

---

atom	x (nm)	y (nm)	z (nm)
O1	-0.1418	0.0740	0.0122
C2	-0.1916	0.0478	-0.1107
C3	0.3363	-0.0246	0.0358
H4	-0.2275	-0.0976	0.0916
C5	-0.1951	0.1721	-0.1940
O6	0.1264	0.0383	0.1811
H7	-0.2562	0.2474	-0.1447
H8	0.3281	0.0827	0.0205
C9	0.1129	-0.0465	0.0970
H10	-0.2357	0.1488	-0.2918
H11	0.3705	-0.0438	0.1372
O12	-0.2273	-0.0617	-0.1456
Br13	-0.0161	-0.2754	0.1913
H14	-0.0945	0.2125	-0.2036
O15	0.2093	-0.0873	0.0140
C16	-0.0157	-0.1220	0.0717
C17	-0.1374	-0.0378	0.1019
H18	0.4034	-0.0689	-0.0366
H19	-0.1297	0.0048	0.2014
H20	-0.0182	-0.1626	-0.0288

Bonds of each atom but hydrogen, with their lengths:
O1: C2 0.1352, C17 0.1434
C2: O1 0.1352, C5 0.1497, O12 0.1203
C3: H8 0.1087, H11 0.1087, O15 0.1433, H18 0.1082
C5: C2 0.1497, H7 0.1088, H10 0.1084, H14 0.1088
O6: C9 0.1202
C9: O6 0.1202, O15 0.1336, C16 0.1513
O12: C2 0.1203
Br13: C16 0.1945
O15: C3 0.1433, C9 0.1336
C16: C9 0.1513, Br13 0.1945, C17 0.1510, H20 0.1084
C17: O1 0.1434, H4 0.1086, C16 0.1510, H19 0.1085

Double bonds: C2=O12, O6=C9

SMILES: COC(=O)[C@@H](Br)COC(C)=O

Atoms in the order of the SMILES: C3, O15, C9, O6, C16, Br13, C17, O1, C2, C5, O12